Computed bond dissociation enthalpies of C=CCN=CCC(F)(F)F (isolated molecules, 298.15 K, from a machine-learned potential, ±0.5 kcal/mol):

bond	radicals formed	bond dissociation enthalpy (kcal/mol)
C-C	vinyl radical ([CH]=C) + [CH2]N=CCC(F)(F)F	88.3
C-N	allyl radical ([CH2]C=C) + [N]=CCC(F)(F)F	61.7
C-C	[CH]=NCC=C + [CH2]C(F)(F)F	92.0
C-C	[CH2]C=NCC=C + F[C](F)F	88.8
C-F	C=CCN=CC[C](F)F + fluorine atom ([F])	127.5
C-H	[CH]=CCN=CCC(F)(F)F + hydrogen atom ([H])	111.3
C-H	C=[C]CN=CCC(F)(F)F + hydrogen atom ([H])	109.0
C-H	C=C[CH]N=CCC(F)(F)F + hydrogen atom ([H])	77.4
C-H	C=CCN=[C]CC(F)(F)F + hydrogen atom ([H])	98.2
C-H	C=CCN=C[CH]C(F)(F)F + hydrogen atom ([H])	92.3